**Molecules in contact, calculated (gas phase, best geometry found, against the relaxed molecules far apart, ±0.004 eV)**

pair: binding energy (eV); closest contact
c1ccsc1 with FF: 0.061; C···F 2.99 Å
O=CCCC[SiH3] with C1CCOC1: 0.160; H···H 2.44 Å
N=C=NCCCl with c1ccsc1: 0.205; H···C 2.74 Å
CCC(=O)CF with CCO: 0.226; O···H 1.94 Å
FC(F)(F)CP with Nc1ccccc1: 0.276; H···C 2.68 Å
CC(=O)/C=C/N with COC: 0.289; H···O 2.01 Å
Brn1cccc1 with CNC: 0.424; Br···N 2.52 Å
F with CC(N)=O: 0.613; H···O 1.59 Å